**Conformers of CNc1ncncc1CO[C@@H]1CCOC1, calculated (isolated molecules, atoms numbered as in the SMILES, hydrogens last, from a machine-learned potential, ±0.1 kcal/mol)**

conformer	shape	relative energy (kcal/mol)
1	C1-N2-C3-N4 -6°; C7-C8-C9-O10 130°; C8-C9-O10-C11 -68°; C9-O10-C11-C12 -83°; hydrogen bond N2-H···O10 2.10 Å	0.00
2	C1-N2-C3-N4 -9°; C7-C8-C9-O10 131°; C8-C9-O10-C11 -70°; C9-O10-C11-C12 -157°; hydrogen bond N2-H···O10 2.10 Å	0.38
3	C1-N2-C3-N4 -8°; C7-C8-C9-O10 127°; C8-C9-O10-C11 -178°; C9-O10-C11-C12 -169°; hydrogen bond N2-H···O10 2.10 Å	1.20
4	C1-N2-C3-N4 8°; C7-C8-C9-O10 -127°; C8-C9-O10-C11 -178°; C9-O10-C11-C12 -72°; hydrogen bond N2-H···O10 2.10 Å	1.50
5	C1-N2-C3-N4 -7°; C7-C8-C9-O10 125°; C8-C9-O10-C11 -174°; C9-O10-C11-C12 63°; hydrogen bond N2-H···O10 2.11 Å	2.52